Bond lengths and angles (computed, isolated molecules, atoms numbered as in the SMILES, hydrogens last):

C=C/C=C(/O)C(=O)C(C)=O:

bond: length (Å)
C1=C2: 1.344
C2-C3: 1.442
C3=C4: 1.358
C4-O5: 1.359
C4-C6: 1.478
C6=O7: 1.219
C6-C8: 1.543
C8-C9: 1.495
C8=O10: 1.217
C1-H11: 1.080
C1-H12: 1.082
C2-H13: 1.078
C3-H14: 1.085
O5-H15: 0.970
C9-H16: 1.089
C9-H17: 1.085
C9-H18: 1.089

angle: value (degrees)
C1-C2-C3: 121.0
C2-C3-C4: 129.0
C3-C4-O5: 117.1
C3-C4-C6: 123.9
O5-C4-C6: 119.0
C4-C6-O7: 124.1
C4-C6-C8: 119.8
O7-C6-C8: 116.1
C6-C8-C9: 115.4
C6-C8-O10: 121.8
C9-C8-O10: 122.8

C=C/C=C(\O)C(=O)C(C)=O:

bond: length (Å)
C1=C2: 1.341
C2-C3: 1.444
C3=C4: 1.351
C4-O5: 1.352
C4-C6: 1.467
C6=O7: 1.224
C6-C8: 1.532
C8-C9: 1.499
C8=O10: 1.209
C1-H11: 1.082
C1-H12: 1.079
C2-H13: 1.082
C3-H14: 1.079
O5-H15: 0.969
C9-H16: 1.088
C9-H17: 1.085
C9-H18: 1.090

angle: value (degrees)
C1-C2-C3: 122.3
C2-C3-C4: 123.2
C3-C4-O5: 121.6
C3-C4-C6: 124.8
O5-C4-C6: 113.5
C4-C6-O7: 118.9
C4-C6-C8: 122.8
O7-C6-C8: 118.3
C6-C8-C9: 114.9
C6-C8-O10: 121.2
C9-C8-O10: 123.9

COc1ccc(C[C@@H](OC(C)=O)N(C)C)cc1:

bond: length (Å)
C1-O2: 1.413
O2-C3: 1.361
C3:C4: 1.396
C4:C5: 1.384
C5:C6: 1.397
C6-C7: 1.503
C7-C8: 1.522
C8-O9: 1.473
O9-C10: 1.341
C10-C11: 1.501
C10=O12: 1.207
C8-N13: 1.419
N13-C14: 1.453
N13-C15: 1.454
C6:C16: 1.389
C16:C17: 1.395
C17:C3: 1.391
C1-H18: 1.091
C1-H19: 1.092
C1-H20: 1.085
C4-H21: 1.080
C5-H22: 1.082
C7-H23: 1.089
C7-H24: 1.089
C8-H25: 1.088
C11-H26: 1.087
C11-H27: 1.084
C11-H28: 1.089
C14-H29: 1.088
C14-H30: 1.098
C14-H31: 1.089
C15-H32: 1.086
C15-H33: 1.096
C15-H34: 1.089
C16-H35: 1.083
C17-H36: 1.079

angle: value (degrees)
C1-O2-C3: 116.8
O2-C3-C4: 115.8
O2-C3-C17: 124.5
C4-C3-C17: 119.8
C3-C4-C5: 120.0
C4-C5-C6: 121.2
C5-C6-C7: 121.7
C5-C6-C16: 118.1
C7-C6-C16: 120.3
C6-C7-C8: 111.6
C7-C8-O9: 108.3
C7-C8-N13: 114.7
O9-C8-N13: 109.3
C8-O9-C10: 116.2

C(=N/C1CCCC1)/[C@@H]1CCC[C@@H]2CC[C@@H]3NCS[C@H]3[C@@H]21:

bond: length (Å)
C1=N2: 1.272
N2-C3: 1.446
C3-C4: 1.528
C4-C5: 1.540
C5-C6: 1.550
C6-C7: 1.530
C1-C8: 1.513
C8-C9: 1.527
C9-C10: 1.523
C10-C11: 1.524
C11-C12: 1.532
C12-C13: 1.532
C13-C14: 1.529
C14-C15: 1.514
C15-N16: 1.454
N16-C17: 1.462
C17-S18: 1.834
S18-C19: 1.824
C19-C20: 1.525
C7-C3: 1.528
C20-C8: 1.542
C20-C12: 1.547
C19-C15: 1.520
C1-H21: 1.091
C3-H22: 1.098
C4-H23: 1.089
C4-H24: 1.091
C5-H25: 1.088
C5-H26: 1.089
C6-H27: 1.088
C6-H28: 1.091
C7-H29: 1.092
C7-H30: 1.090
C8-H31: 1.096
C9-H32: 1.092
C9-H33: 1.094
C10-H34: 1.091
C10-H35: 1.094
C11-H36: 1.092
C11-H37: 1.092
C12-H38: 1.096
C13-H39: 1.092
C13-H40: 1.094
C14-H41: 1.091
C14-H42: 1.092
C15-H43: 1.104
N16-H44: 1.013
C17-H45: 1.093
C17-H46: 1.087
C19-H47: 1.090
C20-H48: 1.095

angle: value (degrees)
N2-C1-C8: 128.9
C1-N2-C3: 120.6
N2-C3-C4: 111.7
N2-C3-C7: 111.2
C4-C3-C7: 102.0
C3-C4-C5: 104.7
C4-C5-C6: 105.7
C5-C6-C7: 105.2
C6-C7-C3: 103.3
C1-C8-C9: 110.3
C1-C8-C20: 114.1
C9-C8-C20: 111.4
C8-C9-C10: 110.8
C9-C10-C11: 111.3

C(=N/C1CCCC1)/[C@@H]1CCC[C@@H]2CC[C@@H]3NCS[C@H]3[C@H]21:

bond: length (Å)
C1=N2: 1.271
N2-C3: 1.447
C3-C4: 1.532
C4-C5: 1.544
C5-C6: 1.546
C6-C7: 1.527
C1-C8: 1.513
C8-C9: 1.539
C9-C10: 1.522
C10-C11: 1.523
C11-C12: 1.521
C12-C13: 1.527
C13-C14: 1.543
C14-C15: 1.518
C15-N16: 1.453
N16-C17: 1.443
C17-S18: 1.863
S18-C19: 1.826
C19-C20: 1.555
C7-C3: 1.526
C20-C8: 1.532
C20-C12: 1.541
C19-C15: 1.535
C1-H21: 1.093
C3-H22: 1.097
C4-H23: 1.090
C4-H24: 1.089
C5-H25: 1.089
C5-H26: 1.089
C6-H27: 1.088
C6-H28: 1.091
C7-H29: 1.090
C7-H30: 1.092
C8-H31: 1.093
C9-H32: 1.091
C9-H33: 1.095
C10-H34: 1.094
C10-H35: 1.091
C11-H36: 1.092
C11-H37: 1.095
C12-H38: 1.097
C13-H39: 1.091
C13-H40: 1.093
C14-H41: 1.093
C14-H42: 1.090
C15-H43: 1.094
N16-H44: 1.015
C17-H45: 1.087
C17-H46: 1.086
C19-H47: 1.093
C20-H48: 1.098

angle: value (degrees)
N2-C1-C8: 129.5
C1-N2-C3: 120.3
N2-C3-C4: 111.1
N2-C3-C7: 111.7
C4-C3-C7: 102.6
C3-C4-C5: 105.3
C4-C5-C6: 105.8
C5-C6-C7: 104.7
C6-C7-C3: 102.9
C1-C8-C9: 106.8
C1-C8-C20: 111.0
C9-C8-C20: 109.9
C8-C9-C10: 113.4
C9-C10-C11: 110.8

CC(=O)OC[C@@H](O)[C@@H](C)O:

bond: length (Å)
C1-C2: 1.497
C2=O3: 1.210
C2-O4: 1.336
O4-C5: 1.446
C5-C6: 1.522
C6-O7: 1.417
C6-C8: 1.525
C8-C9: 1.512
C8-O10: 1.415
C1-H11: 1.084
C1-H12: 1.089
C1-H13: 1.087
C5-H14: 1.086
C5-H15: 1.089
C6-H16: 1.093
O7-H17: 0.967
C8-H18: 1.098
C9-H19: 1.090
C9-H20: 1.089
C9-H21: 1.088
O10-H22: 0.963

angle: value (degrees)
C1-C2-O3: 124.8
C1-C2-O4: 111.4
O3-C2-O4: 123.8
C2-O4-C5: 117.3
O4-C5-C6: 115.2
C5-C6-O7: 113.3
C5-C6-C8: 113.8
O7-C6-C8: 109.7
C6-C8-C9: 113.0
C6-C8-O10: 108.5
C9-C8-O10: 107.8